Effects of one substituent, calculated (isolated molecules, 298.15 K, ±0.03 eV)

Addition of methanol to the carbonyl group with CO:

substituent	molecule	product	reaction enthalpy (eV)
methylsulfonyl	CS(=O)(=O)CC(=O)c1cccc(CN)c1	COC(O)(CS(C)(=O)=O)c1cccc(CN)c1	-0.353
phenyl	NCc1cccc(C(=O)Cc2ccccc2)c1	COC(O)(Cc1ccccc1)c1cccc(CN)c1	-0.367
acetamido	CC(=O)NCC(=O)c1cccc(CN)c1	COC(O)(CNC(C)=O)c1cccc(CN)c1	-0.410
chloro	NCc1cccc(C(=O)CCl)c1	COC(O)(CCl)c1cccc(CN)c1	-0.476
mercapto	NCc1cccc(C(=O)CS)c1	COC(O)(CS)c1cccc(CN)c1	-0.474
methyl	CCC(=O)c1cccc(CN)c1	CCC(O)(OC)c1cccc(CN)c1	-0.279
aminomethyl	NCCC(=O)c1cccc(CN)c1	COC(O)(CCN)c1cccc(CN)c1	-0.348
vinyl	C=CCC(=O)c1cccc(CN)c1	C=CCC(O)(OC)c1cccc(CN)c1	-0.401
H	CC(=O)c1cccc(CN)c1	COC(C)(O)c1cccc(CN)c1	-0.297
hydroxymethyl	NCc1cccc(C(=O)CCO)c1	COC(O)(CCO)c1cccc(CN)c1	-0.254
fluoro	NCc1cccc(C(=O)CF)c1	COC(O)(CF)c1cccc(CN)c1	-0.492
methoxycarbonyl	COC(=O)CC(=O)c1cccc(CN)c1	COC(=O)CC(O)(OC)c1cccc(CN)c1	-0.397
carbamoyl	NCc1cccc(C(=O)CC(N)=O)c1	COC(O)(CC(N)=O)c1cccc(CN)c1	-0.449
cyano	N#CCC(=O)c1cccc(CN)c1	COC(O)(CC#N)c1cccc(CN)c1	-0.441
carboxy	NCc1cccc(C(=O)CC(=O)O)c1	COC(O)(CC(=O)O)c1cccc(CN)c1	-0.465
dimethylamino	CN(C)CC(=O)c1cccc(CN)c1	COC(O)(CN(C)C)c1cccc(CN)c1	-0.487
acetoxy	CC(=O)OCC(=O)c1cccc(CN)c1	COC(O)(COC(C)=O)c1cccc(CN)c1	-0.384
isopropyl	CC(C)CC(=O)c1cccc(CN)c1	COC(O)(CC(C)C)c1cccc(CN)c1	-0.210
bromo	NCc1cccc(C(=O)CBr)c1	COC(O)(CBr)c1cccc(CN)c1	-0.346
methylthio	CSCC(=O)c1cccc(CN)c1	COC(O)(CSC)c1cccc(CN)c1	-0.346
benzyl	NCc1cccc(C(=O)CCc2ccccc2)c1	COC(O)(CCc1ccccc1)c1cccc(CN)c1	-0.310
ethynyl	C#CCC(=O)c1cccc(CN)c1	C#CCC(O)(OC)c1cccc(CN)c1	-0.417
trifluoromethyl	NCc1cccc(C(=O)CC(F)(F)F)c1	COC(O)(CC(F)(F)F)c1cccc(CN)c1	-0.359
methoxy	COCC(=O)c1cccc(CN)c1	COCC(O)(OC)c1cccc(CN)c1	-0.475
tert-butyl	CC(C)(C)CC(=O)c1cccc(CN)c1	COC(O)(CC(C)(C)C)c1cccc(CN)c1	-0.193
cyclopropyl	NCc1cccc(C(=O)CC2CC2)c1	COC(O)(CC1CC1)c1cccc(CN)c1	-0.341
amino	NCC(=O)c1cccc(CN)c1	COC(O)(CN)c1cccc(CN)c1	-0.479
nitro	NCc1cccc(C(=O)C[N+](=O)[O-])c1	COC(O)(C[N+](=O)[O-])c1cccc(CN)c1	-0.532
ethyl	CCCC(=O)c1cccc(CN)c1	CCCC(O)(OC)c1cccc(CN)c1	-0.285
hydroxy	NCc1cccc(C(=O)CO)c1	COC(O)(CO)c1cccc(CN)c1	-0.376

Bond dissociation enthalpy:

substituent	molecule	product	bond dissociation enthalpy (eV)
hydroxy	OCC(O)CC(F)(F)F	OCC(O)[CH]C(F)(F)F + [H]	4.464
ethyl	CCCC(O)CC(F)(F)F	CCCC(O)[CH]C(F)(F)F + [H]	4.474
methoxycarbonyl	COC(=O)CC(O)CC(F)(F)F	COC(=O)CC(O)[CH]C(F)(F)F + [H]	4.456
benzyl	OC(CCc1ccccc1)CC(F)(F)F	OC([CH]C(F)(F)F)CCc1ccccc1 + [H]	4.476
amino	NCC(O)CC(F)(F)F	NCC(O)[CH]C(F)(F)F + [H]	4.436
dimethylamino	CN(C)CC(O)CC(F)(F)F	CN(C)CC(O)[CH]C(F)(F)F + [H]	4.445
aminomethyl	NCCC(O)CC(F)(F)F	NCCC(O)[CH]C(F)(F)F + [H]	4.399
tert-butyl	CC(C)(C)CC(O)CC(F)(F)F	CC(C)(C)CC(O)[CH]C(F)(F)F + [H]	4.448
H	CC(O)CC(F)(F)F	CC(O)[CH]C(F)(F)F + [H]	4.495
methylthio	CSCC(O)CC(F)(F)F	CSCC(O)[CH]C(F)(F)F + [H]	4.440
carbamoyl	NC(=O)CC(O)CC(F)(F)F	NC(=O)CC(O)[CH]C(F)(F)F + [H]	4.450
formyl	O=CCC(O)CC(F)(F)F	O=CCC(O)[CH]C(F)(F)F + [H]	4.453
phenyl	OC(Cc1ccccc1)CC(F)(F)F	OC([CH]C(F)(F)F)Cc1ccccc1 + [H]	4.449
hydroxymethyl	OCCC(O)CC(F)(F)F	OCCC(O)[CH]C(F)(F)F + [H]	4.470
trifluoromethyl	OC(CC(F)(F)F)CC(F)(F)F	OC([CH]C(F)(F)F)CC(F)(F)F + [H]	4.481
ethynyl	C#CCC(O)CC(F)(F)F	C#CCC(O)[CH]C(F)(F)F + [H]	4.476
acetoxy	CC(=O)OCC(O)CC(F)(F)F	CC(=O)OCC(O)[CH]C(F)(F)F + [H]	4.470
fluoro	OC(CF)CC(F)(F)F	OC([CH]C(F)(F)F)CF + [H]	4.464
carboxy	O=C(O)CC(O)CC(F)(F)F	O=C(O)CC(O)[CH]C(F)(F)F + [H]	4.459
mercapto	OC(CS)CC(F)(F)F	OC([CH]C(F)(F)F)CS + [H]	4.449
methylsulfonyl	CS(=O)(=O)CC(O)CC(F)(F)F	CS(=O)(=O)CC(O)[CH]C(F)(F)F + [H]	4.477
isopropyl	CC(C)CC(O)CC(F)(F)F	CC(C)CC(O)[CH]C(F)(F)F + [H]	4.444
methoxy	COCC(O)CC(F)(F)F	COCC(O)[CH]C(F)(F)F + [H]	4.453
methyl	CCC(O)CC(F)(F)F	CCC(O)[CH]C(F)(F)F + [H]	4.478
vinyl	C=CCC(O)CC(F)(F)F	C=CCC(O)[CH]C(F)(F)F + [H]	4.445
acetamido	CC(=O)NCC(O)CC(F)(F)F	CC(=O)NCC(O)[CH]C(F)(F)F + [H]	4.456
acetyl	CC(=O)CC(O)CC(F)(F)F	CC(=O)CC(O)[CH]C(F)(F)F + [H]	4.446
cyano	N#CCC(O)CC(F)(F)F	N#CCC(O)[CH]C(F)(F)F + [H]	4.495
bromo	OC(CBr)CC(F)(F)F	OC([CH]C(F)(F)F)CBr + [H]	4.460
cyclopropyl	OC(CC1CC1)CC(F)(F)F	OC([CH]C(F)(F)F)CC1CC1 + [H]	4.470
chloro	OC(CCl)CC(F)(F)F	OC([CH]C(F)(F)F)CCl + [H]	4.459
nitro	O=[N+]([O-])CC(O)CC(F)(F)F	O=[N+]([O-])CC(O)[CH]C(F)(F)F + [H]	4.468